Molecules relaxed and distorted: calculated positions (Å); atoms in the order of the SMILES, hydrogens last

**C/N=C(/COc1ccccc1)c1ccccc1**

Relaxed:
atom x y z
C1 -1.523 -2.997 0.065
N2 -0.945 -2.176 1.114
C3 -0.972 -0.907 1.024
C4 -0.429 -0.125 2.201
O5 0.337 1.000 1.806
C6 1.501 0.755 1.138
C7 2.129 1.878 0.595
C8 3.320 1.736 -0.095
C9 3.901 0.478 -0.255
C10 3.271 -0.631 0.289
C11 2.070 -0.507 0.988
C12 -1.483 -0.098 -0.119
C13 -0.870 -0.183 -1.369
C14 -1.328 0.591 -2.428
C15 -2.403 1.453 -2.248
C16 -3.015 1.546 -1.002
C17 -2.550 0.782 0.061
H18 -2.129 -3.768 0.537
H19 -2.131 -2.447 -0.656
H20 -0.716 -3.503 -0.464
H21 0.134 -0.800 2.845
H22 -1.256 0.295 2.774
H23 1.662 2.843 0.725
H24 3.798 2.611 -0.514
H25 4.829 0.370 -0.796
H26 3.711 -1.612 0.176
H27 1.597 -1.387 1.394
H28 -0.025 -0.846 -1.502
H29 -0.843 0.523 -3.392
H30 -2.762 2.052 -3.072
H31 -3.851 2.216 -0.856
H32 -3.022 0.863 1.032

4.636 eV higher:
atom x y z
C1 -1.543 -2.932 0.083
N2 -0.966 -2.079 1.098
C3 -1.013 -0.900 1.055
C4 -0.373 -0.105 2.143
O5 0.275 1.005 1.748
C6 1.516 0.755 1.108
C7 2.186 1.878 0.480
C8 3.282 1.713 -0.074
C9 3.917 0.486 -0.277
C10 3.366 -0.693 0.219
C11 2.113 -0.486 1.021
C12 -1.469 -0.173 -0.124
C13 -0.926 -0.151 -1.348
C14 -1.278 0.510 -2.437
C15 -2.395 1.441 -2.188
C16 -3.021 1.515 -1.046
C17 -2.526 0.804 0.154
H18 -2.131 -3.810 0.521
H19 -2.088 -2.468 -0.650
H20 -0.626 -3.511 -0.436
H21 0.127 -0.827 2.879
H22 -1.252 0.295 2.815
H23 1.732 2.889 0.628
H24 3.837 2.680 -0.515
H25 4.816 0.398 -0.776
H26 3.683 -1.559 0.131
H27 1.635 -1.467 1.416
H28 -0.016 -0.840 -1.443
H29 -0.838 0.526 -3.408
H30 -2.807 2.052 -3.080
H31 -3.761 2.176 -0.819
H32 -3.037 0.878 0.952

**C#CN[C@H](NC(C)=O)C(=O)O**

Relaxed:
atom x y z
C1 -0.228 1.321 3.388
C2 0.358 0.602 2.618
N3 0.946 -0.221 1.725
C4 0.865 0.129 0.336
N5 -0.367 -0.429 -0.212
C6 -0.903 0.003 -1.368
C7 -2.272 -0.502 -1.720
O8 -0.278 0.763 -2.111
C9 2.114 -0.422 -0.373
O10 2.983 -0.991 0.233
O11 2.158 -0.201 -1.675
H12 -0.721 1.955 4.081
H13 1.853 -0.599 1.965
H14 0.836 1.211 0.174
H15 -0.870 -1.056 0.392
H16 -2.730 -1.074 -0.918
H17 -2.193 -1.122 -2.610
H18 -2.899 0.353 -1.965
H19 1.345 0.279 -1.962

0.342 eV higher:
atom x y z
C1 -0.198 1.315 3.375
C2 0.375 0.607 2.596
N3 0.924 -0.180 1.697
C4 0.859 0.110 0.317
N5 -0.372 -0.410 -0.234
C6 -0.890 0.030 -1.375
C7 -2.271 -0.493 -1.694
O8 -0.275 0.785 -2.088
C9 2.088 -0.403 -0.370
O10 2.989 -0.971 0.238
O11 2.145 -0.206 -1.715
H12 -0.718 1.924 4.082
H13 1.887 -0.593 1.975
H14 0.819 1.231 0.199
H15 -0.887 -1.023 0.377
H16 -2.710 -1.080 -0.883
H17 -2.241 -1.113 -2.616
H18 -2.891 0.361 -1.954
H19 1.355 0.268 -1.990

**CC#CCC(OC)(OC)[N+](=O)[O-]**

3.405 eV higher:
atom x y z
C1 3.843 -0.029 -0.860
C2 2.411 0.239 -0.960
C3 0.990 0.486 -1.069
C4 -0.205 0.700 -1.145
C5 -0.977 -0.086 -0.090
O6 -0.575 0.059 1.200
C7 -0.312 1.387 1.647
O8 -0.991 -1.398 -0.445
C9 -1.589 -2.291 0.499
N10 -2.490 0.418 -0.189
O11 -2.946 0.529 -1.314
O12 -3.100 0.617 0.847
H13 4.094 -0.399 0.132
H14 4.419 0.876 -1.042
H15 4.144 -0.779 -1.590
H16 -0.413 1.764 -1.027
H17 -0.596 0.400 -2.113
H18 -1.174 2.033 1.484
H19 -0.128 1.304 2.712
H20 0.572 1.788 1.153
H21 -1.592 -3.259 0.013
H22 -2.612 -1.990 0.725
H23 -1.008 -2.328 1.416

Relaxed:
atom x y z
C1 3.843 -0.029 -0.860
C2 2.411 0.239 -0.960
C3 1.227 0.444 -1.051
C4 -0.205 0.700 -1.145
C5 -0.977 -0.086 -0.090
O6 -0.575 0.059 1.200
C7 -0.312 1.387 1.647
O8 -0.991 -1.398 -0.445
C9 -1.589 -2.291 0.499
N10 -2.490 0.418 -0.189
O11 -2.946 0.529 -1.314
O12 -3.100 0.617 0.847
H13 4.094 -0.399 0.132
H14 4.419 0.876 -1.042
H15 4.144 -0.779 -1.590
H16 -0.413 1.764 -1.027
H17 -0.596 0.400 -2.113
H18 -1.174 2.033 1.484
H19 -0.128 1.304 2.712
H20 0.572 1.788 1.153
H21 -1.592 -3.259 0.013
H22 -2.612 -1.990 0.725
H23 -1.008 -2.328 1.416

**Nc1ccc(/N=C/C=C/S)cc1**

4.640 eV higher:
atom x y z
N1 -2.284 -1.979 -3.328
C2 -1.851 -1.084 -2.250
C3 -1.257 0.252 -2.431
C4 -0.874 0.918 -1.541
C5 -0.378 0.458 -0.293
N6 0.147 1.381 0.676
C7 1.132 0.835 1.296
C8 1.768 1.454 2.417
C9 2.698 0.986 3.120
S10 3.289 1.890 4.372
C11 -0.739 -0.906 -0.027
C12 -1.342 -1.712 -1.096
H13 -2.814 -2.624 -2.792
H14 -2.928 -1.497 -3.852
H15 -1.719 0.765 -3.475
H16 -0.453 1.991 -1.896
H17 1.290 -0.317 1.231
H18 1.463 2.537 2.341
H19 3.051 -0.018 3.143
H20 4.359 0.869 4.805
H21 -0.549 -1.404 0.934
H22 -1.821 -2.629 -0.828

Relaxed:
atom x y z
N1 -2.401 -1.903 -3.274
C2 -1.786 -1.123 -2.289
C3 -1.456 0.210 -2.539
C4 -0.812 0.971 -1.577
C5 -0.445 0.413 -0.352
N6 0.208 1.244 0.581
C7 1.102 0.728 1.336
C8 1.773 1.519 2.345
C9 2.715 0.984 3.138
S10 3.534 1.893 4.383
C11 -0.786 -0.917 -0.097
C12 -1.449 -1.675 -1.053
H13 -2.936 -2.674 -2.911
H14 -2.942 -1.372 -3.936
H15 -1.715 0.654 -3.492
H16 -0.572 2.007 -1.766
H17 1.407 -0.320 1.243
H18 1.480 2.558 2.431
H19 2.995 -0.057 3.035
H20 4.364 0.918 4.761
H21 -0.564 -1.355 0.867
H22 -1.714 -2.701 -0.836